Isomers (computed, gas phase, 298.15 K)

C7H10N2O2 (±0.5 kcal/mol)

isomer                     ΔH relative to the lowest isomer listed (kcal/mol)
COCc1cc(C(C)=O)[nH]n1      0.0
COCc1cc([C@@H]2CO2)[nH]n1  32.1

C7H8FN (±0.4 kcal/mol)

isomer         ΔH relative to the lowest isomer listed (kcal/mol)
CCc1ccnc(F)c1  0.0
CCc1cc(F)ccn1  3.5
CCc1ncccc1F    5.3
CCc1ccc(F)cn1  5.9

C13H15NO3 (±0.3 kcal/mol)

isomer                                  ΔH relative to the lowest isomer listed (kcal/mol)
CC(C)CC(=O)/C=C/c1ccc([N+](=O)[O-])cc1  0.0
CC(C)CC(=O)/C=C\c1ccc([N+](=O)[O-])cc1  4.0

C9H14N2O2 (±0.2 kcal/mol)

isomer                            ΔH relative to the lowest isomer listed (kcal/mol)
CC(=O)N[C@@H]1CCC=C[C@@H]1C(N)=O  0.0
CC(=O)N[C@@H]1CCC=C[C@H]1C(N)=O   0.6

C9H7F3N2O2 (±0.3 kcal/mol)

isomer                           ΔH relative to the lowest isomer listed (kcal/mol)
O/N=C(\C=N\O)c1cccc(C(F)(F)F)c1  0.0
O/N=C/C(=N/O)c1cccc(C(F)(F)F)c1  0.1
O/N=C\C(=N/O)c1cccc(C(F)(F)F)c1  2.0
O/N=C\C(=N\O)c1cccc(C(F)(F)F)c1  3.8

C8H13NO3S2 (±0.6 kcal/mol)

isomer                                       ΔH relative to the lowest isomer listed (kcal/mol)
COC(=O)[C@@H]1SC[C@@](C)(S)[C@@]1(N)C=O      0.0
CO[C@@H]1C[C@]2(C(N)=O)OCS[C@@H]2CS1         1.2
COC(=O)[C@@]1(N(C)C)C[C@@]2(O)S[C@H]2S1      23.2
C#C[C@@]1(CO)CCS[C@H](S(N)(=O)=O)C1          39.9
C=C(SC(=O)OC)[C@@H]1S[C@H]1[C@H](C)NO        53.0
CS(=O)(=O)[C@@]12C[C@@H]1CC[C@@H](/C=N\O)S2  58.2